Conformers, calculated (isolated molecules, atoms numbered as in the SMILES, hydrogens last, ±0.1 kcal/mol):

CN(CS)C(=O)CCO:

conformer	shape	energy above the lowest (kcal/mol)
1	C1-N2-C3-S4 81°; N2-C3-S4-H15 73°; C1-N2-C5-O6 -165°; N2-C5-C7-C8 178°; C5-C7-C8-O9 -62°; hydrogen bond O9-H···O6 2.10 Å	0.00
2	C1-N2-C3-S4 -72°; N2-C3-S4-H15 80°; C1-N2-C5-O6 169°; N2-C5-C7-C8 -180°; C5-C7-C8-O9 63°; hydrogen bond O9-H···O6 2.10 Å	1.48
3	C1-N2-C3-S4 -74°; N2-C3-S4-H15 81°; C1-N2-C5-O6 167°; N2-C5-C7-C8 -177°; C5-C7-C8-O9 -63°; hydrogen bond O9-H···O6 2.09 Å	1.57
4	C1-N2-C3-S4 -82°; N2-C3-S4-H15 169°; C1-N2-C5-O6 -5°; N2-C5-C7-C8 -174°; C5-C7-C8-O9 -64°; hydrogen bond O9-H···O6 2.06 Å	2.63
5	C1-N2-C3-S4 84°; N2-C3-S4-H15 75°; C1-N2-C5-O6 -163°; N2-C5-C7-C8 -102°; C5-C7-C8-O9 62°	2.83

CC(=O)c1ncnc(NC(=O)CO[C@H]2CC[C@H]3CSCC[C@H]32)n1:

conformer	shape	energy above the lowest (kcal/mol)
1	C1-C2-C4-N5 -2°; N7-C8-N9-C10 180°; C8-N9-C10-O11 177°; N9-C10-C12-O13 -177°; C10-C12-O13-C14 -80°; C16 on C17 axial; C14 on C22 equatorial	0.00
2	C1-C2-C4-N5 -2°; N7-C8-N9-C10 16°; C8-N9-C10-O11 -168°; N9-C10-C12-O13 50°; C10-C12-O13-C14 -163°; C16 on C17 axial; C14 on C22 equatorial	1.47
3	C1-C2-C4-N5 -18°; N7-C8-N9-C10 173°; C8-N9-C10-O11 -5°; N9-C10-C12-O13 -19°; C10-C12-O13-C14 -80°; C16 on C17 axial; C14 on C22 equatorial	2.13
4	C1-C2-C4-N5 6°; N7-C8-N9-C10 -17°; C8-N9-C10-O11 167°; N9-C10-C12-O13 -49°; C10-C12-O13-C14 162°	2.19
5	C1-C2-C4-N5 6°; N7-C8-N9-C10 180°; C8-N9-C10-O11 -2°; N9-C10-C12-O13 -9°; C10-C12-O13-C14 163°; hydrogen bond N9-H···O13 2.02 Å	3.67

CC(=O)c1ncnc(NC(=O)CO[C@H]2CC[C@@H]3CSCC[C@H]32)n1:

conformer	shape	energy above the lowest (kcal/mol)
1	C1-C2-C4-N5 -170°; N7-C8-N9-C10 180°; C8-N9-C10-O11 1°; N9-C10-C12-O13 17°; C10-C12-O13-C14 83°; C16 on C17 equatorial; C14 on C22 equatorial; hydrogen bond N9-H···O13 2.12 Å	0.00
2	C1-C2-C4-N5 177°; N7-C8-N9-C10 20°; C8-N9-C10-O11 -168°; N9-C10-C12-O13 45°; C10-C12-O13-C14 68°; C16 on C17 equatorial; C14 on C22 equatorial	1.04
3	C1-C2-C4-N5 -171°; N7-C8-N9-C10 163°; C8-N9-C10-O11 166°; N9-C10-C12-O13 -38°; C10-C12-O13-C14 -90°; C16 on C17 equatorial; C14 on C22 equatorial	1.09
4	C1-C2-C4-N5 177°; N7-C8-N9-C10 178°; C8-N9-C10-O11 0°; N9-C10-C12-O13 -14°; C10-C12-O13-C14 -85°; C16 on C17 equatorial; C14 on C22 equatorial; hydrogen bond N9-H···O13 2.10 Å	1.46
5	C1-C2-C4-N5 -7°; N7-C8-N9-C10 177°; C8-N9-C10-O11 -1°; N9-C10-C12-O13 6°; C10-C12-O13-C14 -175°; C16 on C17 equatorial; C14 on C22 equatorial; hydrogen bond N9-H···O13 2.03 Å	1.95

CC(=O)c1ncnc(NC(=O)CO[C@H]2CC[C@@H]3CSCC[C@@H]32)n1:

conformer	shape	energy above the lowest (kcal/mol)
1	C1-C2-C4-N5 -179°; N7-C8-N9-C10 -177°; C8-N9-C10-O11 1°; N9-C10-C12-O13 -1°; C10-C12-O13-C14 177°; C16 on C17 axial; C14 on C22 equatorial; hydrogen bond N9-H···O13 2.03 Å	0.00
2	C1-C2-C4-N5 -7°; N7-C8-N9-C10 -1°; C8-N9-C10-O11 0°; N9-C10-C12-O13 0°; C10-C12-O13-C14 -178°; C16 on C17 axial; C14 on C22 equatorial; hydrogen bond N9-H···O13 2.03 Å	0.23
3	C1-C2-C4-N5 -23°; N7-C8-N9-C10 174°; C8-N9-C10-O11 0°; N9-C10-C12-O13 -17°; C10-C12-O13-C14 -83°; C16 on C17 axial; C14 on C22 equatorial; hydrogen bond N9-H···O13 2.12 Å	1.57
4	C1-C2-C4-N5 168°; N7-C8-N9-C10 25°; C8-N9-C10-O11 -168°; N9-C10-C12-O13 41°; C10-C12-O13-C14 68°; C16 on C17 axial; C14 on C22 equatorial	1.97
5	C1-C2-C4-N5 4°; N7-C8-N9-C10 -180°; C8-N9-C10-O11 -179°; N9-C10-C12-O13 177°; C10-C12-O13-C14 79°	2.05